# Conformers (calculated, isolated molecules, atoms numbered as in the SMILES, hydrogens last, machine-learned potential, ±0.1 kcal/mol)

## O=C1[C@@H](c2ccco2)CC[C@@H]1[C@H]1CO1

conformer: shape | relative energy (kcal/mol)
1: C2-C3-C4-C5 -115°; C10-C11-C12-C13 -142° | 0.00
2: C2-C3-C4-C5 -16°; C10-C11-C12-C13 -150° | 0.22
3: C2-C3-C4-C5 -110°; C10-C11-C12-C13 -151° | 0.26
4: C2-C3-C4-C5 -117°; C10-C11-C12-C13 -30° | 1.13
5: C2-C3-C4-C5 -9°; C10-C11-C12-C13 -33° | 1.33

## O=C1[C@H]([C@@H]2CO2)CC[C@@H]1c1ccco1

1: C2-C3-C4-C5 28°; C8-C9-C10-C11 -109° | 0.00
2: C2-C3-C4-C5 38°; C8-C9-C10-C11 -93° | 0.06
3: C2-C3-C4-C5 -85°; C8-C9-C10-C11 -134° | 0.42
4: C2-C3-C4-C5 -83°; C8-C9-C10-C11 133° | 0.92

## O=C1[C@H]([C@H]2CO2)CC[C@@H]1c1ccco1

1: C2-C3-C4-C5 -147°; C8-C9-C10-C11 -112° | 0.00
2: C2-C3-C4-C5 88°; C8-C9-C10-C11 -135° | 0.30
3: C2-C3-C4-C5 -160°; C8-C9-C10-C11 -116° | 0.57
4: C2-C3-C4-C5 95°; C8-C9-C10-C11 127° | 0.75
5: C2-C3-C4-C5 92°; C8-C9-C10-C11 -124° | 1.01

## O=C1[C@H](C(F)F)CC[C@@H]1c1cccs1

1: C2-C3-C4-F5 175°; C8-C9-C10-C11 -142° | 0.00
2: C2-C3-C4-F5 177°; C8-C9-C10-C11 134° | 0.11
3: C2-C3-C4-F5 174°; C8-C9-C10-C11 144° | 0.78
4: C2-C3-C4-F5 -169°; C8-C9-C10-C11 146° | 2.30
5: C2-C3-C4-F5 -52°; C8-C9-C10-C11 -135° | 2.69

## O=C1[C@@H](c2ccncc2)CC[C@@H]1C1CC1

1: C2-C3-C4-C5 125°; C11-C12-C13-C14 87° | 0.00
2: C2-C3-C4-C5 121°; C11-C12-C13-C14 -85° | 0.39
3: C2-C3-C4-C5 50°; C11-C12-C13-C14 32° | 0.49
4: C2-C3-C4-C5 43°; C11-C12-C13-C14 30° | 0.52

## O=C1[C@H](C2CC2)CC[C@@H]1c1ccncc1

1: C2-C3-C4-C5 -24°; C8-C9-C10-C11 4° | 0.00
2: C2-C3-C4-C5 37°; C8-C9-C10-C11 -180° | 0.19
3: C2-C3-C4-C5 84°; C8-C9-C10-C11 177° | 0.31
4: C2-C3-C4-C5 149°; C8-C9-C10-C11 102° | 0.35
5: C2-C3-C4-C5 152°; C8-C9-C10-C11 4° | 0.36